Computed conformers (gas phase, atoms numbered as in the SMILES, hydrogens last, ±0.4 kJ/mol)

COCC[SiH2]O

conformer,shape,energy above the lowest (kJ/mol)
1,C1-O2-C3-C4 -180°; O2-C3-C4-Si5 -51°; C3-C4-Si5-O6 68°; C4-Si5-O6-H16 -39°; hydrogen bond O6-H···O2 2.16 Å,0.0
2,C1-O2-C3-C4 75°; O2-C3-C4-Si5 57°; C3-C4-Si5-O6 -54°; C4-Si5-O6-H16 36°; hydrogen bond O6-H···O2 2.10 Å,6.6
3,C1-O2-C3-C4 -180°; O2-C3-C4-Si5 180°; C3-C4-Si5-O6 61°; C4-Si5-O6-H16 75°,12.7
4,C1-O2-C3-C4 -179°; O2-C3-C4-Si5 -179°; C3-C4-Si5-O6 -178°; C4-Si5-O6-H16 -67°,14.6

16
COCC[SiH2]O conformer 1, 0.0 kJ/mol
C 1.436 1.113 -1.473
O 0.881 0.364 -0.415
C -0.317 0.954 0.074
C -0.845 0.097 1.209
Si -0.965 -1.709 0.732
O 0.523 -2.356 0.509
H 0.734 1.193 -2.307
H 2.331 0.596 -1.806
H 1.704 2.119 -1.139
H -0.105 1.978 0.400
H -1.048 1.006 -0.741
H -0.198 0.197 2.083
H -1.834 0.460 1.499
H -1.618 -2.491 1.796
H -1.790 -1.789 -0.496
H 1.111 -1.731 0.075

16
COCC[SiH2]O conformer 2, 6.6 kJ/mol
C -1.144 0.429 -1.687
O 0.129 -0.099 -1.370
C 0.856 0.728 -0.466
C 0.346 0.637 0.971
Si 0.386 -1.118 1.620
O -0.434 -2.116 0.611
H -1.809 0.435 -0.820
H -1.572 -0.209 -2.454
H -1.052 1.447 -2.074
H 1.887 0.380 -0.522
H 0.828 1.760 -0.832
H 0.986 1.258 1.605
H -0.660 1.056 1.049
H 1.810 -1.513 1.729
H -0.240 -1.218 2.949
H -0.318 -1.855 -0.309

16
COCC[SiH2]O conformer 3, 12.7 kJ/mol
C 1.436 1.562 1.884
O 1.485 0.755 0.731
C 0.218 0.201 0.437
C 0.331 -0.659 -0.801
Si -1.271 -1.461 -1.311
O -2.440 -0.358 -1.665
H 1.122 0.984 2.759
H 0.743 2.399 1.753
H 2.437 1.950 2.053
H -0.510 1.007 0.286
H -0.129 -0.396 1.291
H 1.066 -1.450 -0.625
H 0.718 -0.055 -1.626
H -1.013 -2.336 -2.474
H -1.816 -2.253 -0.195
H -2.378 0.108 -2.497

16
COCC[SiH2]O conformer 4, 14.6 kJ/mol
C -0.450 -2.840 -0.499
O -0.190 -1.776 0.387
C -0.072 -0.547 -0.300
C 0.219 0.547 0.703
Si 0.365 2.250 -0.042
O 0.741 3.375 1.094
H 0.361 -2.960 -1.223
H -1.385 -2.680 -1.046
H -0.535 -3.744 0.096
H -1.003 -0.343 -0.845
H 0.733 -0.618 -1.043
H 1.146 0.313 1.232
H -0.577 0.559 1.453
H 1.464 2.306 -1.020
H -0.909 2.588 -0.718
H 0.092 3.572 1.768

COCC[SiH2]OC

conformer,shape,energy above the lowest (kJ/mol)
1,C1-O2-C3-C4 -177°; O2-C3-C4-Si5 52°; C3-C4-Si5-O6 -87°; C4-Si5-O6-C7 79°,0.0
2,C1-O2-C3-C4 176°; O2-C3-C4-Si5 -48°; C3-C4-Si5-O6 -159°; C4-Si5-O6-C7 -175°,0.4
3,C1-O2-C3-C4 -179°; O2-C3-C4-Si5 -178°; C3-C4-Si5-O6 -58°; C4-Si5-O6-C7 180°,1.5
4,C1-O2-C3-C4 -179°; O2-C3-C4-Si5 -179°; C3-C4-Si5-O6 58°; C4-Si5-O6-C7 61°,3.1
5,C1-O2-C3-C4 74°; O2-C3-C4-Si5 175°; C3-C4-Si5-O6 62°; C4-Si5-O6-C7 -179°,5.7

19
COCC[SiH2]OC conformer 1, 0.0 kJ/mol
C 1.722 1.658 0.296
O 0.509 0.964 0.122
C -0.176 0.777 1.346
C -1.415 -0.043 1.056
Si -1.035 -1.615 0.109
O -1.011 -1.456 -1.515
C 0.062 -0.926 -2.272
H 2.194 1.739 -0.679
H 2.388 1.118 0.976
H 1.549 2.661 0.697
H -0.419 1.752 1.784
H 0.478 0.248 2.051
H -1.899 -0.317 1.998
H -2.135 0.552 0.491
H 0.267 -2.136 0.594
H -2.102 -2.596 0.375
H 0.036 0.162 -2.266
H -0.039 -1.290 -3.291
H 1.025 -1.251 -1.872

19
COCC[SiH2]OC conformer 2, 0.4 kJ/mol
C -0.762 -2.175 -2.254
O -0.224 -1.583 -1.095
C 0.858 -0.721 -1.395
C 1.288 -0.073 -0.095
Si -0.194 0.577 0.832
O 0.382 1.705 1.879
C -0.473 2.325 2.820
H -0.008 -2.769 -2.778
H -1.148 -1.414 -2.941
H -1.576 -2.823 -1.942
H 1.668 -1.292 -1.864
H 0.528 0.042 -2.112
H 1.969 0.757 -0.294
H 1.824 -0.791 0.528
H -0.912 -0.459 1.603
H -1.145 1.207 -0.115
H 0.135 2.936 3.481
H -1.204 2.966 2.323
H -1.007 1.584 3.419

19
COCC[SiH2]OC conformer 3, 1.5 kJ/mol
C -2.232 -1.899 -1.890
O -2.193 -0.698 -1.157
C -0.874 -0.382 -0.759
C -0.898 0.900 0.043
Si 0.783 1.470 0.586
O 1.445 0.257 1.468
C 2.738 0.371 2.033
H -1.869 -2.740 -1.292
H -1.624 -1.829 -2.798
H -3.267 -2.078 -2.167
H -0.460 -1.203 -0.162
H -0.240 -0.270 -1.649
H -1.532 0.768 0.922
H -1.352 1.692 -0.559
H 0.687 2.704 1.398
H 1.651 1.765 -0.580
H 3.491 0.545 1.263
H 2.779 1.187 2.757
H 2.967 -0.561 2.542

19
COCC[SiH2]OC conformer 4, 3.1 kJ/mol
C 2.612 0.527 1.872
O 2.100 0.620 0.564
C 0.966 -0.205 0.394
C 0.470 -0.074 -1.029
Si -1.045 -1.096 -1.401
O -2.288 -0.723 -0.400
C -2.836 0.583 -0.367
H 2.920 -0.497 2.104
H 1.869 0.842 2.612
H 3.476 1.182 1.932
H 1.232 -1.247 0.616
H 0.185 0.089 1.108
H 1.264 -0.373 -1.719
H 0.260 0.977 -1.241
H -0.783 -2.529 -1.184
H -1.433 -0.854 -2.809
H -2.101 1.312 -0.018
H -3.191 0.888 -1.353
H -3.676 0.579 0.322

COCC[SiH2][N+](=O)[O-]

conformer,shape,energy above the lowest (kJ/mol)
1,C1-O2-C3-C4 -166°; O2-C3-C4-Si5 35°; C3-C4-Si5-N6 40°; C4-Si5-N6-O7 -147°,0.0
2,C1-O2-C3-C4 -173°; O2-C3-C4-Si5 35°; C3-C4-Si5-N6 160°; C4-Si5-N6-O7 -40°,0.9
3,C1-O2-C3-C4 -175°; O2-C3-C4-Si5 42°; C3-C4-Si5-N6 -79°; C4-Si5-N6-O7 136°,4.1
4,C1-O2-C3-C4 -85°; O2-C3-C4-Si5 -45°; C3-C4-Si5-N6 80°; C4-Si5-N6-O7 -142°,6.9
5,C1-O2-C3-C4 -178°; O2-C3-C4-Si5 -174°; C3-C4-Si5-N6 -60°; C4-Si5-N6-O7 70°,10.5

17
COCC[SiH2][N+](=O)[O-] conformer 1, 0.0 kJ/mol
C -2.150 0.412 -0.494
O -0.752 0.513 -0.673
C -0.155 -0.731 -1.001
C 1.342 -0.545 -0.806
Si 1.634 0.607 0.628
N 0.422 0.191 1.961
O -0.020 1.079 2.683
O 0.127 -1.003 2.076
H -2.515 1.402 -0.238
H -2.384 -0.283 0.316
H -2.636 0.072 -1.412
H -0.525 -1.504 -0.324
H -0.409 -1.010 -2.028
H 1.795 -0.084 -1.687
H 1.838 -1.500 -0.642
H 2.922 0.352 1.294
H 1.467 2.032 0.348

17
COCC[SiH2][N+](=O)[O-] conformer 2, 0.9 kJ/mol
C 2.358 1.059 -0.774
O 1.334 0.178 -0.357
C 0.255 0.114 -1.280
C -0.806 -0.725 -0.593
Si -0.686 -0.310 1.218
N -2.318 -0.830 1.950
O -3.328 -0.604 1.279
O -2.340 -1.331 3.073
H 2.798 0.720 -1.714
H 3.119 1.063 0.000
H 1.967 2.071 -0.907
H 0.596 -0.311 -2.227
H -0.118 1.126 -1.472
H -1.806 -0.505 -0.960
H -0.619 -1.790 -0.735
H 0.287 -1.059 2.010
H -0.692 1.133 1.489

17
COCC[SiH2][N+](=O)[O-] conformer 3, 4.1 kJ/mol
C -0.629 -1.741 -1.448
O -0.325 -0.549 -0.757
C 1.059 -0.264 -0.733
C 1.215 0.962 0.150
Si 0.107 0.789 1.633
N -1.621 1.213 1.143
O -2.559 0.517 1.519
O -1.744 2.241 0.474
H -0.331 -1.670 -2.497
H -0.122 -2.596 -0.991
H -1.703 -1.882 -1.386
H 1.604 -1.117 -0.311
H 1.431 -0.094 -1.748
H 2.250 1.091 0.469
H 0.916 1.866 -0.382
H 0.383 1.798 2.667
H 0.070 -0.563 2.197

17
COCC[SiH2][N+](=O)[O-] conformer 4, 6.9 kJ/mol
C -1.850 0.406 -0.754
O -0.600 -0.047 -1.245
C -0.230 -1.311 -0.728
C 0.470 -1.161 0.621
Si 1.710 0.217 0.535
N 0.813 1.823 0.716
O 1.168 2.797 0.061
O -0.098 1.845 1.550
H -2.650 -0.266 -1.075
H -2.015 1.393 -1.173
H -1.854 0.484 0.335
H 0.455 -1.745 -1.455
H -1.105 -1.962 -0.656
H 0.973 -2.091 0.899
H -0.238 -0.930 1.419
H 2.621 0.250 1.688
H 2.431 0.297 -0.738

COC[SiH2]B(O)O

conformer,shape,energy above the lowest (kJ/mol)
1,C1-O2-C3-Si4 179°; O2-C3-Si4-B5 39°; C3-Si4-B5-O6 -18°; Si4-B5-O6-H15 -1°; Si4-B5-O7-H16 179°; hydrogen bond O6-H···O2 1.89 Å,0.0
2,C1-O2-C3-Si4 -180°; O2-C3-Si4-B5 42°; C3-Si4-B5-O6 158°; Si4-B5-O6-H15 -1°; Si4-B5-O7-H16 0°; hydrogen bond O7-H···O2 1.91 Å,8.9
3,C1-O2-C3-Si4 78°; O2-C3-Si4-B5 39°; C3-Si4-B5-O6 165°; Si4-B5-O6-H15 -1°; Si4-B5-O7-H16 0°; hydrogen bond O7-H···O2 1.90 Å,15.4
4,C1-O2-C3-Si4 179°; O2-C3-Si4-B5 56°; C3-Si4-B5-O6 51°; Si4-B5-O6-H15 -179°; Si4-B5-O7-H16 180°,31.8

16
COC[SiH2]B(O)O conformer 1, 0.0 kJ/mol
C 0.998 2.309 0.165
O 0.201 1.158 -0.032
C 0.138 0.343 1.142
Si -0.974 -1.150 0.766
B -0.556 -1.704 -1.140
O 0.067 -0.833 -1.976
O -0.897 -2.939 -1.598
H 0.583 2.930 0.962
H 0.999 2.870 -0.766
H 2.022 2.031 0.427
H 1.147 0.011 1.414
H -0.243 0.937 1.980
H -0.685 -2.184 1.783
H -2.387 -0.740 0.921
H 0.238 0.009 -1.527
H -0.651 -3.050 -2.521

16
COC[SiH2]B(O)O conformer 2, 8.9 kJ/mol
C -0.315 2.140 -1.370
O -0.464 0.980 -0.575
C 0.529 0.901 0.449
Si 0.212 -0.693 1.428
B -0.250 -2.137 0.067
O -0.141 -3.480 0.276
O -0.704 -1.758 -1.150
H -0.410 3.040 -0.757
H 0.660 2.148 -1.864
H -1.102 2.126 -2.118
H 1.528 0.882 -0.003
H 0.478 1.792 1.085
H 1.423 -0.987 2.229
H -0.898 -0.457 2.378
H 0.198 -3.704 1.141
H -0.746 -0.793 -1.216

16
COC[SiH2]B(O)O conformer 3, 15.4 kJ/mol
C -1.393 -1.002 -1.339
O -1.075 0.355 -1.092
C -1.217 0.694 0.297
Si 0.265 0.088 1.331
B 1.907 0.403 0.165
O 3.200 0.387 0.598
O 1.722 0.646 -1.153
H -0.736 -1.678 -0.785
H -2.429 -1.209 -1.058
H -1.266 -1.172 -2.404
H -1.241 1.783 0.333
H -2.183 0.337 0.666
H 0.269 0.844 2.606
H 0.108 -1.343 1.686
H 3.286 0.228 1.536
H 0.782 0.639 -1.386

16
COC[SiH2]B(O)O conformer 4, 31.8 kJ/mol
C 2.483 0.641 0.785
O 1.142 0.211 0.772
C 0.928 -0.813 -0.189
Si -0.890 -1.310 -0.094
B -2.032 0.337 -0.367
O -1.752 1.109 -1.458
O -3.025 0.618 0.525
H 3.156 -0.184 1.039
H 2.570 1.421 1.536
H 2.775 1.043 -0.191
H 1.173 -0.449 -1.195
H 1.586 -1.669 0.013
H -1.136 -2.305 -1.164
H -1.153 -1.958 1.207
H -2.296 1.894 -1.559
H -3.529 1.415 0.341

COC[SiH2]C

conformer,shape,energy above the lowest (kJ/mol)
1,C1-O2-C3-Si4 -179°; O2-C3-Si4-C5 -57°,0.0
2,C1-O2-C3-Si4 180°; O2-C3-Si4-C5 -180°,2.7
3,C1-O2-C3-Si4 -83°; O2-C3-Si4-C5 -56°,7.3
4,C1-O2-C3-Si4 -81°; O2-C3-Si4-C5 -178°,9.8
5,C1-O2-C3-Si4 97°; O2-C3-Si4-C5 -57°,10.3

15
COC[SiH2]C conformer 1, 0.0 kJ/mol
C 2.104 -0.583 1.208
O 0.759 -0.288 0.910
C 0.646 0.577 -0.208
Si -1.181 0.921 -0.500
C -2.104 -0.675 -0.745
H 2.591 -1.083 0.365
H 2.113 -1.241 2.072
H 2.662 0.329 1.442
H 1.093 0.111 -1.098
H 1.198 1.510 -0.032
H -1.280 1.785 -1.699
H -1.726 1.662 0.656
H -1.686 -1.245 -1.574
H -3.159 -0.496 -0.952
H -2.030 -1.284 0.155

15
COC[SiH2]C conformer 2, 2.7 kJ/mol
C -0.227 -0.424 -2.720
O 0.552 -0.165 -1.576
C -0.242 -0.080 -0.407
Si 0.873 0.257 1.071
C -0.173 0.357 2.614
H -0.762 -1.374 -2.623
H 0.447 -0.476 -3.570
H -0.959 0.373 -2.885
H -0.801 -1.014 -0.253
H -0.991 0.718 -0.508
H 1.594 1.527 0.854
H 1.860 -0.835 1.189
H -0.907 1.160 2.538
H 0.446 0.553 3.489
H -0.709 -0.576 2.785

15
COC[SiH2]C conformer 3, 7.3 kJ/mol
C 0.671 -2.122 0.100
O -0.340 -1.387 -0.549
C 0.167 -0.200 -1.159
Si 0.328 1.237 0.060
C -1.320 1.563 0.861
H 1.440 -2.442 -0.611
H 0.201 -2.998 0.536
H 1.153 -1.542 0.893
H -0.556 0.079 -1.928
H 1.111 -0.409 -1.677
H 0.798 2.418 -0.698
H 1.340 0.928 1.094
H -2.063 1.850 0.117
H -1.251 2.362 1.598
H -1.677 0.663 1.362

15
COC[SiH2]C conformer 4, 9.8 kJ/mol
C -0.304 -2.471 0.033
O -0.794 -1.500 0.928
C -0.882 -0.211 0.328
Si 0.754 0.737 0.279
C 0.460 2.415 -0.482
H 0.702 -2.231 -0.320
H -0.964 -2.568 -0.836
H -0.278 -3.415 0.569
H -1.327 -0.287 -0.673
H -1.586 0.362 0.936
H 1.254 0.874 1.662
H 1.767 -0.003 -0.505
H 0.102 2.324 -1.508
H -0.283 2.974 0.087
H 1.378 3.001 -0.499

COC[SiH2]CC(C)(C)C

conformer,shape,energy above the lowest (kJ/mol)
1,C1-O2-C3-Si4 179°; O2-C3-Si4-C5 57°; C3-Si4-C5-C6 177°; Si4-C5-C6-C7 -62°,0.0
2,C1-O2-C3-Si4 -179°; O2-C3-Si4-C5 -45°; C3-Si4-C5-C6 -69°; Si4-C5-C6-C7 -60°,0.3
3,C1-O2-C3-Si4 178°; O2-C3-Si4-C5 -59°; C3-Si4-C5-C6 108°; Si4-C5-C6-C7 66°,2.7
4,C1-O2-C3-Si4 -180°; O2-C3-Si4-C5 180°; C3-Si4-C5-C6 180°; Si4-C5-C6-C7 -180°,3.0
5,C1-O2-C3-Si4 -180°; O2-C3-Si4-C5 -172°; C3-Si4-C5-C6 -80°; Si4-C5-C6-C7 55°,4.0